Calculated conformers (isolated molecules, atoms numbered as in the SMILES, hydrogens last, from a machine-learned potential, ±0.4 kJ/mol):

**NS(=O)(=O)[C@@H]1CC[C@H](B(O)O)S1**

| conformer | shape | energy above the lowest (kJ/mol) |
| --- | --- | --- |
| 1 | H13-N1-S2-O3 54°; N1-S2-C5-C6 175°; C7-C8-B9-O10 126°; C8-B9-O10-H21 180°; C8-B9-O11-H22 -3°; hydrogen bond O11-H···O3 1.91 Å | 0.00 |
| 2 | H13-N1-S2-O3 -177°; N1-S2-C5-C6 175°; C7-C8-B9-O10 125°; C8-B9-O10-H21 0°; C8-B9-O11-H22 -3°; hydrogen bond O11-H···O4 1.94 Å | 13.33 |
| 3 | H13-N1-S2-O3 -116°; N1-S2-C5-C6 175°; C7-C8-B9-O10 -8°; C8-B9-O10-H21 -177°; C8-B9-O11-H22 178° | 31.53 |
| 4 | H13-N1-S2-O3 -50°; N1-S2-C5-C6 68°; C7-C8-B9-O10 -31°; C8-B9-O10-H21 178°; C8-B9-O11-H22 175° | 33.38 |
| 5 | H13-N1-S2-O3 -153°; N1-S2-C5-C6 60°; C7-C8-B9-O10 160°; C8-B9-O10-H21 176°; C8-B9-O11-H22 -177° | 33.93 |

**NS(=O)(=O)[C@@H]1CC[C@@H](C(F)(F)F)C1**

| conformer | shape | energy above the lowest (kJ/mol) |
| --- | --- | --- |
| 1 | H14-N1-S2-O3 125°; N1-S2-C5-C6 -177°; C7-C8-C9-F10 -64° | 0.00 |
| 2 | H14-N1-S2-O3 -6°; N1-S2-C5-C6 -178°; C7-C8-C9-F10 58° | 0.58 |
| 3 | H14-N1-S2-O3 -127°; N1-S2-C5-C6 -60°; C7-C8-C9-F10 58° | 1.31 |
| 4 | H14-N1-S2-O3 129°; N1-S2-C5-C6 64°; C7-C8-C9-F10 179° | 2.37 |
| 5 | H14-N1-S2-O3 129°; N1-S2-C5-C6 57°; C7-C8-C9-F10 60° | 4.52 |

**NS(=O)(=O)[C@@H]1CC[C@@H](C=O)[C@@H]2CCCC[C@@H]21**

| conformer | shape | energy above the lowest (kJ/mol) |
| --- | --- | --- |
| 1 | H17-N1-S2-O3 -124°; N1-S2-C5-C6 -69°; C7-C8-C9-O10 -112°; S2 on C5 equatorial; C9 on C8 equatorial; C12 on C11 equatorial; C15 on C16 axial; C8 on C11 axial; C5 on C16 equatorial | 0.00 |
| 2 | H17-N1-S2-O3 -123°; N1-S2-C5-C6 -70°; C7-C8-C9-O10 104°; S2 on C5 equatorial; C9 on C8 equatorial; C12 on C11 equatorial; C15 on C16 axial; C8 on C11 axial; C5 on C16 equatorial | 1.54 |
| 3 | H17-N1-S2-O3 -130°; N1-S2-C5-C6 49°; C7-C8-C9-O10 -114°; S2 on C5 equatorial; C9 on C8 equatorial; C12 on C11 equatorial; C15 on C16 axial; C8 on C11 axial; C5 on C16 equatorial | 3.61 |
| 4 | H17-N1-S2-O3 -2°; N1-S2-C5-C6 175°; C7-C8-C9-O10 -115°; S2 on C5 equatorial; C9 on C8 equatorial; C12 on C11 equatorial; C15 on C16 axial; C8 on C11 axial; C5 on C16 equatorial | 4.25 |
| 5 | H17-N1-S2-O3 -128°; N1-S2-C5-C6 49°; C7-C8-C9-O10 20°; S2 on C5 equatorial; C9 on C8 equatorial; C12 on C11 equatorial; C15 on C16 axial; C8 on C11 axial; C5 on C16 equatorial | 7.91 |

**NS(=O)(=O)[C@@H]1CC[C@@H](C=O)[C@@H]2CCCC[C@H]21**

| conformer | shape | energy above the lowest (kJ/mol) |
| --- | --- | --- |
| 1 | H17-N1-S2-O3 120°; N1-S2-C5-C6 -48°; C7-C8-C9-O10 -109°; S2 on C5 equatorial; C9 on C8 equatorial; C12 on C11 equatorial; C15 on C16 equatorial; C8 on C11 equatorial; C5 on C16 equatorial | 0.00 |
| 2 | H17-N1-S2-O3 -4°; N1-S2-C5-C6 -49°; C7-C8-C9-O10 103°; S2 on C5 equatorial; C9 on C8 equatorial; C12 on C11 equatorial; C15 on C16 equatorial; C8 on C11 equatorial; C5 on C16 equatorial | 0.58 |
| 3 | H17-N1-S2-O3 8°; N1-S2-C5-C6 -156°; C7-C8-C9-O10 105°; S2 on C5 equatorial; C9 on C8 equatorial; C12 on C11 equatorial; C15 on C16 equatorial; C8 on C11 equatorial; C5 on C16 equatorial | 1.75 |
| 4 | H17-N1-S2-O3 124°; N1-S2-C5-C6 76°; C7-C8-C9-O10 -109°; S2 on C5 equatorial; C9 on C8 equatorial; C12 on C11 equatorial; C15 on C16 equatorial; C8 on C11 equatorial; C5 on C16 equatorial | 1.87 |
| 5 | H17-N1-S2-O3 6°; N1-S2-C5-C6 -63°; C7-C8-C9-O10 118° | 9.03 |

**NS(=O)(=O)[C@@H]1CC[C@@H](C=O)[C@H]2CCCC[C@@H]21**

| conformer | shape | energy above the lowest (kJ/mol) |
| --- | --- | --- |
| 1 | H17-N1-S2-O3 -126°; N1-S2-C5-C6 -59°; C7-C8-C9-O10 7° | 0.00 |
| 2 | H17-N1-S2-O3 -134°; N1-S2-C5-C6 -177°; C7-C8-C9-O10 12° | 2.37 |
| 3 | H17-N1-S2-O3 126°; N1-S2-C5-C6 -58°; C7-C8-C9-O10 4° | 3.50 |
| 4 | H17-N1-S2-O3 -139°; N1-S2-C5-C6 57°; C7-C8-C9-O10 130° | 4.52 |
| 5 | H17-N1-S2-O3 -10°; N1-S2-C5-C6 -48°; C7-C8-C9-O10 21° | 4.81 |

**NS(=O)(=O)[C@@H]1CC[C@@H](C[C@@H]2NCC[C@@H]2Cl)C1**

| conformer | shape | energy above the lowest (kJ/mol) |
| --- | --- | --- |
| 1 | H17-N1-S2-O3 3°; N1-S2-C5-C6 -58°; C7-C8-C9-C10 179°; C8-C9-C10-N11 179° | 0.00 |
| 2 | H17-N1-S2-O3 -2°; N1-S2-C5-C6 -175°; C7-C8-C9-C10 180°; C8-C9-C10-N11 177° | 1.28 |
| 3 | H17-N1-S2-O3 5°; N1-S2-C5-C6 65°; C7-C8-C9-C10 -58°; C8-C9-C10-N11 -59° | 4.95 |
| 4 | H17-N1-S2-O3 -127°; N1-S2-C5-C6 -65°; C7-C8-C9-C10 -179°; C8-C9-C10-N11 178° | 6.28 |
| 5 | H17-N1-S2-O3 3°; N1-S2-C5-C6 58°; C7-C8-C9-C10 176°; C8-C9-C10-N11 176° | 7.09 |